Bonds broken and formed, calculated (gas phase, 298.15 K, bond dissociation enthalpies in kJ/mol, ±2 kJ/mol)

CC(=O)NC1OC1C1CCC1 + chloromethane (CCl) -> methylcyclobutane (CC1CCC1) + CC(=O)NC1OC1Cl; broken C-C in CC(=O)NC1OC1C1CCC1 405, C-Cl in chloromethane (CCl) 350; formed C-C in methylcyclobutane (CC1CCC1) 379, C-Cl in CC(=O)NC1OC1Cl 374; ΔH 755 - 753 = 2 kJ/mol